# Enthalpies of homolysis, computed (gas phase, 298.15 K, some bonds left out, from a machine-learned potential, ±1.9 kJ/mol)

## Cc1c[nH]c(O)n1

{"bond": "C-C", "radicals_formed": "methyl radical, [CH3] + Oc1n[c]c[nH]1", "enthalpy_of_homolysis_kj_per_mol": 462}
{"bond": "C-O", "radicals_formed": "Cc1c[nH][c]n1 + hydroxyl radical, [OH]", "enthalpy_of_homolysis_kj_per_mol": 498}
{"bond": "C-H", "radicals_formed": "[CH2]c1c[nH]c(O)n1 + hydrogen atom, [H]", "enthalpy_of_homolysis_kj_per_mol": 375}
{"bond": "C-H", "radicals_formed": "Cc1[c][nH]c(O)n1 + hydrogen atom, [H]", "enthalpy_of_homolysis_kj_per_mol": 505}
{"bond": "N-H", "radicals_formed": "CC1=C[N]C(O)=N1 + hydrogen atom, [H]", "enthalpy_of_homolysis_kj_per_mol": 357}
{"bond": "O-H", "radicals_formed": "Cc1c[nH]c([O])n1 + hydrogen atom, [H]", "enthalpy_of_homolysis_kj_per_mol": 321}

## CCCC1CC1

{"bond": "C-C", "radicals_formed": "methyl radical, [CH3] + [CH2]CC1CC1", "enthalpy_of_homolysis_kj_per_mol": 374}
{"bond": "C-C", "radicals_formed": "ethyl radical, [CH2]C + [CH2]C1CC1", "enthalpy_of_homolysis_kj_per_mol": 359}
{"bond": "C-C", "radicals_formed": "[CH2]CC + [CH]1CC1", "enthalpy_of_homolysis_kj_per_mol": 411}
{"bond": "C-H", "radicals_formed": "[CH2]CCC1CC1 + hydrogen atom, [H]", "enthalpy_of_homolysis_kj_per_mol": 424}
{"bond": "C-H", "radicals_formed": "C[CH]CC1CC1 + hydrogen atom, [H]", "enthalpy_of_homolysis_kj_per_mol": 413}
{"bond": "C-H", "radicals_formed": "CC[CH]C1CC1 + hydrogen atom, [H]", "enthalpy_of_homolysis_kj_per_mol": 407}
{"bond": "C-H", "radicals_formed": "CCC[C]1CC1 + hydrogen atom, [H]", "enthalpy_of_homolysis_kj_per_mol": 444}
{"bond": "C-H", "radicals_formed": "CCCC1[CH]C1 + hydrogen atom, [H]", "enthalpy_of_homolysis_kj_per_mol": 455}

## OB(O)C1CCSC1

{"bond": "B-O", "radicals_formed": "hydroxyl radical, [OH] + O[B]C1CCSC1", "enthalpy_of_homolysis_kj_per_mol": 620}
{"bond": "C-B", "radicals_formed": "O[B]O + [CH]1CCSC1", "enthalpy_of_homolysis_kj_per_mol": 415}
{"bond": "O-H", "radicals_formed": "[O]B(O)C1CCSC1 + hydrogen atom, [H]", "enthalpy_of_homolysis_kj_per_mol": 474}
{"bond": "C-H", "radicals_formed": "OB(O)[C]1CCSC1 + hydrogen atom, [H]", "enthalpy_of_homolysis_kj_per_mol": 375}
{"bond": "C-H", "radicals_formed": "OB(O)C1[CH]CSC1 + hydrogen atom, [H]", "enthalpy_of_homolysis_kj_per_mol": 409}
{"bond": "C-H", "radicals_formed": "OB(O)C1C[CH]SC1 + hydrogen atom, [H]", "enthalpy_of_homolysis_kj_per_mol": 380}
{"bond": "C-H", "radicals_formed": "OB(O)C1[CH]SCC1 + hydrogen atom, [H]", "enthalpy_of_homolysis_kj_per_mol": 388}

## C=CCCN(C)C=C

{"bond": "C-C", "radicals_formed": "vinyl radical, [CH]=C + [CH2]CN(C)C=C", "enthalpy_of_homolysis_kj_per_mol": 421}
{"bond": "C-C", "radicals_formed": "allyl radical, [CH2]C=C + [CH2]N(C)C=C", "enthalpy_of_homolysis_kj_per_mol": 274}
{"bond": "C-N", "radicals_formed": "[CH2]CC=C + C=C[N]C", "enthalpy_of_homolysis_kj_per_mol": 294}
{"bond": "C-N", "radicals_formed": "C=CCC[N]C=C + methyl radical, [CH3]", "enthalpy_of_homolysis_kj_per_mol": 288}
{"bond": "C-N", "radicals_formed": "C=CCC[N]C + vinyl radical, [CH]=C", "enthalpy_of_homolysis_kj_per_mol": 399}
{"bond": "C-H", "radicals_formed": "[CH]=CCCN(C)C=C + hydrogen atom, [H]", "enthalpy_of_homolysis_kj_per_mol": 466}
{"bond": "C-H", "radicals_formed": "C=[C]CCN(C)C=C + hydrogen atom, [H]", "enthalpy_of_homolysis_kj_per_mol": 451}
{"bond": "C-H", "radicals_formed": "C=C[CH]CN(C)C=C + hydrogen atom, [H]", "enthalpy_of_homolysis_kj_per_mol": 360}
{"bond": "C-H", "radicals_formed": "C=CC[CH]N(C)C=C + hydrogen atom, [H]", "enthalpy_of_homolysis_kj_per_mol": 383}
{"bond": "C-H", "radicals_formed": "[CH2]N(C=C)CCC=C + hydrogen atom, [H]", "enthalpy_of_homolysis_kj_per_mol": 381}
{"bond": "C-H", "radicals_formed": "C=[C]N(C)CCC=C + hydrogen atom, [H]", "enthalpy_of_homolysis_kj_per_mol": 448}
{"bond": "C-H", "radicals_formed": "[CH]=CN(C)CCC=C + hydrogen atom, [H]", "enthalpy_of_homolysis_kj_per_mol": 473}

## NC(=O)NF

{"bond": "C-N", "radicals_formed": "N[C]=O + [NH]F", "enthalpy_of_homolysis_kj_per_mol": 317}
{"bond": "F-N", "radicals_formed": "[NH]C(N)=O + fluorine atom, [F]", "enthalpy_of_homolysis_kj_per_mol": 278}
{"bond": "N-H", "radicals_formed": "[NH]C(=O)NF + hydrogen atom, [H]", "enthalpy_of_homolysis_kj_per_mol": 459}
{"bond": "N-H", "radicals_formed": "NC(=O)[N]F + hydrogen atom, [H]", "enthalpy_of_homolysis_kj_per_mol": 371}

## O=[N+]([O-])c1csc(F)n1

{"bond": "C-F", "radicals_formed": "O=[N+]([O-])c1cs[c]n1 + fluorine atom, [F]", "enthalpy_of_homolysis_kj_per_mol": 516}
{"bond": "C-H", "radicals_formed": "O=[N+]([O-])c1[c]sc(F)n1 + hydrogen atom, [H]", "enthalpy_of_homolysis_kj_per_mol": 507}
{"bond": "C-N", "radicals_formed": "O=[N+][O-] + Fc1n[c]cs1", "enthalpy_of_homolysis_kj_per_mol": 294}

## CCC#[N+][O-]

{"bond": "C-C", "radicals_formed": "methyl radical, [CH3] + [CH2]C#[N+][O-]", "enthalpy_of_homolysis_kj_per_mol": 322}
{"bond": "C-C", "radicals_formed": "ethyl radical, [CH2]C + [C]#[N+][O-]", "enthalpy_of_homolysis_kj_per_mol": 402}
{"bond": "C-H", "radicals_formed": "[CH2]CC#[N+][O-] + hydrogen atom, [H]", "enthalpy_of_homolysis_kj_per_mol": 431}
{"bond": "C-H", "radicals_formed": "C[CH]C#[N+][O-] + hydrogen atom, [H]", "enthalpy_of_homolysis_kj_per_mol": 363}

## NCc1cocc1F

{"bond": "C-N", "radicals_formed": "amino radical, [NH2] + [CH2]c1cocc1F", "enthalpy_of_homolysis_kj_per_mol": 312}
{"bond": "C-C", "radicals_formed": "[CH2]N + Fc1[c]coc1", "enthalpy_of_homolysis_kj_per_mol": 436}
{"bond": "C-F", "radicals_formed": "NCc1[c]coc1 + fluorine atom, [F]", "enthalpy_of_homolysis_kj_per_mol": 533}
{"bond": "N-H", "radicals_formed": "[NH]Cc1cocc1F + hydrogen atom, [H]", "enthalpy_of_homolysis_kj_per_mol": 419}
{"bond": "C-H", "radicals_formed": "N[CH]c1cocc1F + hydrogen atom, [H]", "enthalpy_of_homolysis_kj_per_mol": 346}
{"bond": "C-H", "radicals_formed": "NCc1[c]occ1F + hydrogen atom, [H]", "enthalpy_of_homolysis_kj_per_mol": 501}
{"bond": "C-H", "radicals_formed": "NCc1co[c]c1F + hydrogen atom, [H]", "enthalpy_of_homolysis_kj_per_mol": 509}